## Effects of one substituent (calculated, isolated molecules, 298.15 K)

### Addition of hydrogen cyanide to the carbonyl group with C#N (±0.6 kcal/mol)

substituent: molecule | product | reaction enthalpy (kcal/mol)
methoxy: COC(=O)CCC(C)=O | COC(=O)CCC(C)(O)C#N | -8.9
amino: CC(=O)CCC(N)=O | CC(O)(C#N)CCC(N)=O | -12.5
acetoxy: CC(=O)CCC(=O)OC(C)=O | CC(=O)OC(=O)CCC(C)(O)C#N | -8.9
dimethylamino: CC(=O)CCC(=O)N(C)C | CN(C)C(=O)CCC(C)(O)C#N | -8.8
bromo: CC(=O)CCC(=O)Br | CC(O)(C#N)CCC(=O)Br | -9.4
hydroxy: CC(=O)CCC(=O)O | CC(O)(C#N)CCC(=O)O | -11.1

### Bond dissociation enthalpy (±0.4 kcal/mol)

substituent: molecule | product | bond dissociation enthalpy (kcal/mol)
dimethylamino: CCC[SiH2]N(C)C | CC[CH][SiH2]N(C)C + [H] | 96.7
nitro: CCC[SiH2][N+](=O)[O-] | CC[CH][SiH2][N+](=O)[O-] + [H] | 97.0
trifluoromethoxy: CCC[SiH2]OC(F)(F)F | CC[CH][SiH2]OC(F)(F)F + [H] | 97.1
4-(trifluoromethyl)phenyl: CCC[SiH2]c1ccc(C(F)(F)F)cc1 | CC[CH][SiH2]c1ccc(C(F)(F)F)cc1 + [H] | 97.6
H: CCC[SiH3] | CC[CH][SiH3] + [H] | 97.8
2-oxopropyl: CCC[SiH2]CC(C)=O | CC[CH][SiH2]CC(C)=O + [H] | 97.0

### Imine formation with methylamine with CN (±0.9 kcal/mol)

trifluoromethyl: O=C(CC(F)(F)F)c1ccc(C(F)(F)F)cc1 | CN=C(CC(F)(F)F)c1ccc(C(F)(F)F)cc1 + O | -2.1
dimethylamino: CN(C)CC(=O)c1ccc(C(F)(F)F)cc1 | CN=C(CN(C)C)c1ccc(C(F)(F)F)cc1 + O | -0.6
2-furyl: O=C(Cc1ccco1)c1ccc(C(F)(F)F)cc1 | CN=C(Cc1ccco1)c1ccc(C(F)(F)F)cc1 + O | -1.8
H: CC(=O)c1ccc(C(F)(F)F)cc1 | CN=C(C)c1ccc(C(F)(F)F)cc1 + O | -0.6
difluoromethyl: O=C(CC(F)F)c1ccc(C(F)(F)F)cc1 | CN=C(CC(F)F)c1ccc(C(F)(F)F)cc1 + O | -0.7
carboxymethyl: O=C(O)CCC(=O)c1ccc(C(F)(F)F)cc1 | CN=C(CCC(=O)O)c1ccc(C(F)(F)F)cc1 + O | -0.5
acetoxy: CC(=O)OCC(=O)c1ccc(C(F)(F)F)cc1 | CN=C(COC(C)=O)c1ccc(C(F)(F)F)cc1 + O | -0.8